**Calculated reaction enthalpies from bond strengths (gas phase, 298.15 K, bond dissociation enthalpies in kJ/mol, machine-learned potential, ±3 kJ/mol)**

CC(=O)C=NCOC(F)(F)F + N → NC(F)(F)F + CC(=O)C=NCO
Broken: C-O in CC(=O)C=NCOC(F)(F)F 431, N-H in N 449
Formed: C-N in NC(F)(F)F 436, O-H in CC(=O)C=NCO 436
ΔH = 880 - 872 = 8 kJ/mol

COC(=O)c1ccc2ccc(N)nc2c1 + OO → Nc1ccc2ccc(C(=O)O)cc2n1 + COO
Broken: C-O in COC(=O)c1ccc2ccc(N)nc2c1 419, O-O in OO 210
Formed: C-O in Nc1ccc2ccc(C(=O)O)cc2n1 457, O-O in COO 184
ΔH = 629 - 641 = -12 kJ/mol

O=CCC=CC(=O)CCc1ccccc1 + OO → O=CCC=CC(=O)CCO + Oc1ccccc1
Broken: C-C in O=CCC=CC(=O)CCc1ccccc1 433, O-O in OO 210
Formed: C-O in O=CCC=CC(=O)CCO 404, C-O in Oc1ccccc1 466
ΔH = 643 - 870 = -227 kJ/mol